## Conformers, calculated (gas phase, atoms numbered as in the SMILES, hydrogens last, machine-learned potential, ±0.4 kJ/mol)

### C=CO[C@H](/C=C/N)CCl

| conformer | shape | ΔE (kJ/mol) |
| --- | --- | --- |
| 1 | C1-C2-O3-C4 1°; C2-O3-C4-C5 -80°; O3-C4-C5-C6 130°; C5-C6-N7-H16 18°; O3-C4-C8-Cl9 -65° | 0.00 |
| 2 | C1-C2-O3-C4 -1°; C2-O3-C4-C5 -158°; O3-C4-C5-C6 125°; C5-C6-N7-H16 152°; O3-C4-C8-Cl9 -168° | 0.81 |
| 3 | C1-C2-O3-C4 -171°; C2-O3-C4-C5 -66°; O3-C4-C5-C6 122°; C5-C6-N7-H16 -152°; O3-C4-C8-Cl9 -172° | 2.01 |
| 4 | C1-C2-O3-C4 8°; C2-O3-C4-C5 -82°; O3-C4-C5-C6 -9°; C5-C6-N7-H16 -17°; O3-C4-C8-Cl9 -174° | 2.62 |
| 5 | C1-C2-O3-C4 -1°; C2-O3-C4-C5 -77°; O3-C4-C5-C6 127°; C5-C6-N7-H16 -152°; O3-C4-C8-Cl9 67° | 4.16 |

### C=CO[C@H](/C=C\N)CCl

| conformer | shape | ΔE (kJ/mol) |
| --- | --- | --- |
| 1 | C1-C2-O3-C4 6°; C2-O3-C4-C5 -76°; O3-C4-C5-C6 -37°; C5-C6-N7-H16 157°; O3-C4-C8-Cl9 -64° | 0.00 |
| 2 | C1-C2-O3-C4 172°; C2-O3-C4-C5 -66°; O3-C4-C5-C6 -39°; C5-C6-N7-H16 24°; O3-C4-C8-Cl9 -171° | 4.38 |
| 3 | C1-C2-O3-C4 4°; C2-O3-C4-C5 -77°; O3-C4-C5-C6 142°; C5-C6-N7-H16 -153°; O3-C4-C8-Cl9 -66° | 5.11 |
| 4 | C1-C2-O3-C4 1°; C2-O3-C4-C5 -74°; O3-C4-C5-C6 -32°; C5-C6-N7-H16 -155°; O3-C4-C8-Cl9 -173° | 6.10 |
| 5 | C1-C2-O3-C4 -175°; C2-O3-C4-C5 -66°; O3-C4-C5-C6 140°; C5-C6-N7-H16 166°; O3-C4-C8-Cl9 -171° | 6.93 |

### C=CO[C@H](/C=C/N)[S@](C)=O

| conformer | shape | ΔE (kJ/mol) |
| --- | --- | --- |
| 1 | C1-C2-O3-C4 178°; C2-O3-C4-C5 -163°; O3-C4-C5-C6 -5°; C5-C6-N7-H17 -152°; O3-C4-S8-C9 47° | 0.00 |
| 2 | C1-C2-O3-C4 2°; C2-O3-C4-C5 -79°; O3-C4-C5-C6 150°; C5-C6-N7-H17 -154°; O3-C4-S8-C9 -64° | 0.18 |
| 3 | C1-C2-O3-C4 8°; C2-O3-C4-C5 -86°; O3-C4-C5-C6 -6°; C5-C6-N7-H17 -16°; O3-C4-S8-C9 -67° | 2.93 |
| 4 | C1-C2-O3-C4 12°; C2-O3-C4-C5 -88°; O3-C4-C5-C6 -7°; C5-C6-N7-H17 -18°; O3-C4-S8-C9 50° | 4.10 |
| 5 | C1-C2-O3-C4 -2°; C2-O3-C4-C5 -162°; O3-C4-C5-C6 121°; C5-C6-N7-H17 -19°; O3-C4-S8-C9 -164° | 4.68 |

### C=CO[C@H](/C=C\N)[S@@](C)=O

| conformer | shape | ΔE (kJ/mol) |
| --- | --- | --- |
| 1 | C1-C2-O3-C4 4°; C2-O3-C4-C5 -79°; O3-C4-C5-C6 161°; C5-C6-N7-H17 39°; O3-C4-S8-C9 72°; hydrogen bond N7-H···O10 2.02 Å | 0.00 |
| 2 | C1-C2-O3-C4 -3°; C2-O3-C4-C5 -155°; O3-C4-C5-C6 160°; C5-C6-N7-H17 171°; O3-C4-S8-C9 77°; hydrogen bond N7-H···O10 1.98 Å | 0.91 |
| 3 | C1-C2-O3-C4 -167°; C2-O3-C4-C5 -159°; O3-C4-C5-C6 161°; C5-C6-N7-H17 37°; O3-C4-S8-C9 74°; hydrogen bond N7-H···O10 1.99 Å | 3.14 |
| 4 | C1-C2-O3-C4 178°; C2-O3-C4-C5 -73°; O3-C4-C5-C6 161°; C5-C6-N7-H17 39°; O3-C4-S8-C9 72°; hydrogen bond N7-H···O10 2.01 Å | 6.02 |
| 5 | C1-C2-O3-C4 0°; C2-O3-C4-C5 -73°; O3-C4-C5-C6 -43°; C5-C6-N7-H17 -28°; O3-C4-S8-C9 -55°; hydrogen bond N7-H···O10 2.08 Å | 10.36 |

### C=CO[C@H](/C=C\N)c1ccc(C(F)(F)F)cc1

| conformer | shape | ΔE (kJ/mol) |
| --- | --- | --- |
| 1 | C1-C2-O3-C4 -3°; C2-O3-C4-C5 -163°; O3-C4-C5-C6 62°; C5-C6-N7-H24 -163°; O3-C4-C8-C9 -152° | 0.00 |
| 2 | C1-C2-O3-C4 5°; C2-O3-C4-C5 -75°; O3-C4-C5-C6 -31°; C5-C6-N7-H24 21°; O3-C4-C8-C9 -94° | 1.17 |
| 3 | C1-C2-O3-C4 -2°; C2-O3-C4-C5 -165°; O3-C4-C5-C6 -29°; C5-C6-N7-H24 157°; O3-C4-C8-C9 -140° | 2.56 |
| 4 | C1-C2-O3-C4 -176°; C2-O3-C4-C5 -169°; O3-C4-C5-C6 55°; C5-C6-N7-H24 -163°; O3-C4-C8-C9 -143° | 3.91 |

### C=CO[C@H](/C=C/N)c1ccc(OC)cc1

| conformer | shape | ΔE (kJ/mol) |
| --- | --- | --- |
| 1 | C1-C2-O3-C4 -4°; C2-O3-C4-C5 -162°; O3-C4-C5-C6 -124°; C5-C6-N7-H22 17°; O3-C4-C8-C9 -146° | 0.00 |
| 2 | C1-C2-O3-C4 -3°; C2-O3-C4-C5 -165°; O3-C4-C5-C6 117°; C5-C6-N7-H22 149°; O3-C4-C8-C9 31° | 1.69 |
| 3 | C1-C2-O3-C4 -4°; C2-O3-C4-C5 -165°; O3-C4-C5-C6 113°; C5-C6-N7-H22 -150°; O3-C4-C8-C9 -150° | 1.94 |
| 4 | C1-C2-O3-C4 -169°; C2-O3-C4-C5 -167°; O3-C4-C5-C6 -128°; C5-C6-N7-H22 -151°; O3-C4-C8-C9 -140° | 4.05 |
| 5 | C1-C2-O3-C4 1°; C2-O3-C4-C5 -78°; O3-C4-C5-C6 -128°; C5-C6-N7-H22 -19°; O3-C4-C8-C9 -140° | 4.42 |